Bond strengths of CC(=O)c1cccc(C(=O)CCl)c1, computed (isolated molecules, 298.15 K, machine-learned potential, ±0.6 kcal/mol):

bond: radicals formed; bond dissociation enthalpy (kcal/mol)
C-Cl: [CH2]C(=O)c1cccc(C(C)=O)c1 + [Cl] (chlorine atom); 75.2
C-C: CC(=O)c1cccc([C]=O)c1 + [CH2]Cl; 79.5
C-C: [CH3] (methyl radical) + O=[C]c1cccc(C(=O)CCl)c1; 85.6
C-H: CC(=O)c1cccc(C(=O)[CH]Cl)c1 + [H] (hydrogen atom); 89.8
C-H: [CH2]C(=O)c1cccc(C(=O)CCl)c1 + [H] (hydrogen atom); 96.5
C-C: CC(=O)c1c[c]ccc1 + O=[C]CCl; 97.2
C-C: C[C]=O (acetyl radical) + O=C(CCl)c1c[c]ccc1; 97.8
C-H: CC(=O)c1[c]c(C(=O)CCl)ccc1 + [H] (hydrogen atom); 111.0
C-H: CC(=O)c1[c]ccc(C(=O)CCl)c1 + [H] (hydrogen atom); 112.1
C-H: CC(=O)c1cc[c]c(C(=O)CCl)c1 + [H] (hydrogen atom); 112.1
C-H: CC(=O)c1c[c]cc(C(=O)CCl)c1 + [H] (hydrogen atom); 113.0